# Bond dissociation enthalpies (computed, gas phase, 298.15 K, ±0.02 eV)

## CCCC(=O)Nc1cccc(N(C)C)c1

bond: radicals formed | bond dissociation enthalpy (eV)
- C-C: [CH3] (methyl radical) + [CH2]CC(=O)Nc1cccc(N(C)C)c1 | 3.878
- C-C: [CH2]C (ethyl radical) + [CH2]C(=O)Nc1cccc(N(C)C)c1 | 3.694
- C-C: [CH2]CC + CN(C)c1cccc(N[C]=O)c1 | 3.784
- C-N: CCC[C]=O + CN(C)c1cccc([NH])c1 | 3.642
- C-N: CCCC([NH])=O + CN(C)c1c[c]ccc1 | 4.794
- C-N: CCCC(=O)Nc1c[c]ccc1 + C[N]C | 4.128
- C-N: CCCC(=O)Nc1cccc([N]C)c1 + [CH3] (methyl radical) | 3.046
- C-H: [CH2]CCC(=O)Nc1cccc(N(C)C)c1 + [H] (hydrogen atom) | 4.407
- C-H: C[CH]CC(=O)Nc1cccc(N(C)C)c1 + [H] (hydrogen atom) | 4.259
- C-H: CC[CH]C(=O)Nc1cccc(N(C)C)c1 + [H] (hydrogen atom) | 4.061
- N-H: CCCC(=O)[N]c1cccc(N(C)C)c1 + [H] (hydrogen atom) | 4.163
- C-H: CCCC(=O)Nc1[c]ccc(N(C)C)c1 + [H] (hydrogen atom) | 4.949
- C-H: CCCC(=O)Nc1c[c]cc(N(C)C)c1 + [H] (hydrogen atom) | 4.873
- C-H: CCCC(=O)Nc1cc[c]c(N(C)C)c1 + [H] (hydrogen atom) | 4.855
- C-H: [CH2]N(C)c1cccc(NC(=O)CCC)c1 + [H] (hydrogen atom) | 3.901
- C-H: CCCC(=O)Nc1[c]c(N(C)C)ccc1 + [H] (hydrogen atom) | 4.823

## SCCc1cccc(C2CC2)c1

- C-S: [SH] (sulfanyl radical) + [CH2]Cc1cccc(C2CC2)c1 | 3.294
- C-C: [CH2]S + [CH2]c1cccc(C2CC2)c1 | 3.130
- C-C: [CH2]CS + [c]1cccc(C2CC2)c1 | 4.449
- C-C: SCCc1c[c]ccc1 + [CH]1CC1 | 4.884
- S-H: [S]CCc1cccc(C2CC2)c1 + [H] (hydrogen atom) | 3.799
- C-H: S[CH]Cc1cccc(C2CC2)c1 + [H] (hydrogen atom) | 4.075
- C-H: SC[CH]c1cccc(C2CC2)c1 + [H] (hydrogen atom) | 3.854
- C-H: SCCc1[c]ccc(C2CC2)c1 + [H] (hydrogen atom) | 4.893
- C-H: SCCc1c[c]cc(C2CC2)c1 + [H] (hydrogen atom) | 4.875
- C-H: SCCc1cc[c]c(C2CC2)c1 + [H] (hydrogen atom) | 4.872
- C-H: SCCc1cccc([C]2CC2)c1 + [H] (hydrogen atom) | 4.232
- C-H: SCCc1cccc(C2[CH]C2)c1 + [H] (hydrogen atom) | 4.720
- C-H: SCCc1[c]c(C2CC2)ccc1 + [H] (hydrogen atom) | 4.885

## N#Cc1cc[nH]c1

- C-C: [C]#N + [c]1cc[nH]c1 | 6.177
- C-H: N#Cc1[c]c[nH]c1 + [H] (hydrogen atom) | 5.252
- C-H: N#Cc1c[c][nH]c1 + [H] (hydrogen atom) | 5.232
- N-H: N#CC1=C[N]C=C1 + [H] (hydrogen atom) | 4.238
- C-H: N#Cc1[c][nH]cc1 + [H] (hydrogen atom) | 5.264

## CP(C)CC(=O)ON=Cc1ccccc1

- C-P: [CH3] (methyl radical) + C[P]CC(=O)ON=Cc1ccccc1 | 3.260
- C-P: C[P]C + [CH2]C(=O)ON=Cc1ccccc1 | 3.086
- C-C: [CH2]P(C)C + O=[C]ON=Cc1ccccc1 | 3.824
- C-O: CP(C)C[C]=O + [O]N=Cc1ccccc1 | 3.132
- N-O: CP(C)CC([O])=O + [N]=Cc1ccccc1 | 2.244
- C-C: [CH]=NOC(=O)CP(C)C + [c]1ccccc1 (phenyl radical) | 4.873
- C-H: [CH2]P(C)CC(=O)ON=Cc1ccccc1 + [H] (hydrogen atom) | 4.289
- C-H: CP(C)[CH]C(=O)ON=Cc1ccccc1 + [H] (hydrogen atom) | 3.952
- C-H: CP(C)CC(=O)ON=[C]c1ccccc1 + [H] (hydrogen atom) | 4.533
- C-H: CP(C)CC(=O)ON=Cc1[c]cccc1 + [H] (hydrogen atom) | 4.905
- C-H: CP(C)CC(=O)ON=Cc1c[c]ccc1 + [H] (hydrogen atom) | 4.895
- C-H: CP(C)CC(=O)ON=Cc1cc[c]cc1 + [H] (hydrogen atom) | 4.897